**Dissociation curves (computed, gas phase, molecules kept rigid in the shapes that they have in contact, zero with the same shapes far apart, ±0.4 kJ/mol)**

BCC(=O)O and C#C, B···C

{"distance_angstrom": 1.71, "interaction_energy_kj_per_mol": -26}
{"distance_angstrom": 1.91, "interaction_energy_kj_per_mol": -59}
{"distance_angstrom": 2.11, "interaction_energy_kj_per_mol": -66}
{"distance_angstrom": 2.31, "interaction_energy_kj_per_mol": -62}
{"distance_angstrom": 2.51, "interaction_energy_kj_per_mol": -54}
{"distance_angstrom": 2.81, "interaction_energy_kj_per_mol": -41}
{"distance_angstrom": 3.11, "interaction_energy_kj_per_mol": -30}
{"distance_angstrom": 3.61, "interaction_energy_kj_per_mol": -17}
{"distance_angstrom": 4.11, "interaction_energy_kj_per_mol": -9}
{"distance_angstrom": 5.11, "interaction_energy_kj_per_mol": -3}
{"distance_angstrom": 6.11, "interaction_energy_kj_per_mol": -1}
{"distance_angstrom": 8.11, "interaction_energy_kj_per_mol": 0}

N#C/C=C/S and CNC(C)=O, S···O

{"distance_angstrom": 2.97, "interaction_energy_kj_per_mol": -25}
{"distance_angstrom": 3.17, "interaction_energy_kj_per_mol": -36}
{"distance_angstrom": 3.37, "interaction_energy_kj_per_mol": -38}
{"distance_angstrom": 3.57, "interaction_energy_kj_per_mol": -37}
{"distance_angstrom": 3.77, "interaction_energy_kj_per_mol": -33}
{"distance_angstrom": 4.07, "interaction_energy_kj_per_mol": -27}
{"distance_angstrom": 4.37, "interaction_energy_kj_per_mol": -22}
{"distance_angstrom": 4.87, "interaction_energy_kj_per_mol": -15}
{"distance_angstrom": 5.37, "interaction_energy_kj_per_mol": -10}
{"distance_angstrom": 6.37, "interaction_energy_kj_per_mol": -5}
{"distance_angstrom": 7.37, "interaction_energy_kj_per_mol": -3}
{"distance_angstrom": 9.37, "interaction_energy_kj_per_mol": -1}

O=C(Br)CCF and Cc1ccccc1, Br···C

{"distance_angstrom": 3.41, "interaction_energy_kj_per_mol": -16}
{"distance_angstrom": 3.61, "interaction_energy_kj_per_mol": -27}
{"distance_angstrom": 3.81, "interaction_energy_kj_per_mol": -29}
{"distance_angstrom": 4.01, "interaction_energy_kj_per_mol": -28}
{"distance_angstrom": 4.21, "interaction_energy_kj_per_mol": -25}
{"distance_angstrom": 4.51, "interaction_energy_kj_per_mol": -20}
{"distance_angstrom": 4.81, "interaction_energy_kj_per_mol": -15}
{"distance_angstrom": 5.31, "interaction_energy_kj_per_mol": -10}
{"distance_angstrom": 5.81, "interaction_energy_kj_per_mol": -6}
{"distance_angstrom": 6.81, "interaction_energy_kj_per_mol": -3}
{"distance_angstrom": 7.81, "interaction_energy_kj_per_mol": -1}
{"distance_angstrom": 9.81, "interaction_energy_kj_per_mol": 0}

CN(C)C and Oc1ccccc1, N···H

{"distance_angstrom": 1.39, "interaction_energy_kj_per_mol": -16}
{"distance_angstrom": 1.59, "interaction_energy_kj_per_mol": -43}
{"distance_angstrom": 1.79, "interaction_energy_kj_per_mol": -49}
{"distance_angstrom": 1.99, "interaction_energy_kj_per_mol": -46}
{"distance_angstrom": 2.19, "interaction_energy_kj_per_mol": -40}
{"distance_angstrom": 2.49, "interaction_energy_kj_per_mol": -30}
{"distance_angstrom": 2.79, "interaction_energy_kj_per_mol": -22}
{"distance_angstrom": 3.29, "interaction_energy_kj_per_mol": -13}
{"distance_angstrom": 3.79, "interaction_energy_kj_per_mol": -8}
{"distance_angstrom": 4.79, "interaction_energy_kj_per_mol": -3}
{"distance_angstrom": 5.79, "interaction_energy_kj_per_mol": -2}
{"distance_angstrom": 7.79, "interaction_energy_kj_per_mol": -1}

N=C=NCC=O and C1CCOC1, H···O

{"distance_angstrom": 1.45, "interaction_energy_kj_per_mol": -9}
{"distance_angstrom": 1.65, "interaction_energy_kj_per_mol": -28}
{"distance_angstrom": 1.85, "interaction_energy_kj_per_mol": -32}
{"distance_angstrom": 2.05, "interaction_energy_kj_per_mol": -29}
{"distance_angstrom": 2.25, "interaction_energy_kj_per_mol": -25}
{"distance_angstrom": 2.55, "interaction_energy_kj_per_mol": -19}
{"distance_angstrom": 2.85, "interaction_energy_kj_per_mol": -13}
{"distance_angstrom": 3.35, "interaction_energy_kj_per_mol": -8}
{"distance_angstrom": 3.85, "interaction_energy_kj_per_mol": -4}
{"distance_angstrom": 4.85, "interaction_energy_kj_per_mol": -2}
{"distance_angstrom": 5.85, "interaction_energy_kj_per_mol": -1}
{"distance_angstrom": 7.85, "interaction_energy_kj_per_mol": 0}

C#CCC(=O)Cl and Cl, O···Cl

{"distance_angstrom": 2.85, "interaction_energy_kj_per_mol": -6}
{"distance_angstrom": 3.05, "interaction_energy_kj_per_mol": -17}
{"distance_angstrom": 3.25, "interaction_energy_kj_per_mol": -19}
{"distance_angstrom": 3.45, "interaction_energy_kj_per_mol": -18}
{"distance_angstrom": 3.65, "interaction_energy_kj_per_mol": -15}
{"distance_angstrom": 3.95, "interaction_energy_kj_per_mol": -11}
{"distance_angstrom": 4.25, "interaction_energy_kj_per_mol": -8}
{"distance_angstrom": 4.75, "interaction_energy_kj_per_mol": -4}
{"distance_angstrom": 5.25, "interaction_energy_kj_per_mol": -2}
{"distance_angstrom": 6.25, "interaction_energy_kj_per_mol": -1}
{"distance_angstrom": 7.25, "interaction_energy_kj_per_mol": 0}
{"distance_angstrom": 9.25, "interaction_energy_kj_per_mol": 0}